# Bond strengths of Cc1nnn(B(O)O)n1 (calculated, isolated molecules, 298.15 K, ±0.5 kcal/mol)

bond	radicals formed	bond dissociation enthalpy (kcal/mol)
C-H	[CH2]c1nnn(B(O)O)n1 + hydrogen atom, [H]	93.9
C-C	methyl radical, [CH3] + OB(O)n1n[c]nn1	108.4
O-H	Cc1nnn(B([O])O)n1 + hydrogen atom, [H]	114.6
B-N	CC1=N[N]N=N1 + O[B]O	124.3
B-O	Cc1nnn([B]O)n1 + hydroxyl radical, [OH]	146.9